Computed tautomeric equilibria (gas phase, 298.15 K, from a machine-learned potential, ±0.6 kcal/mol)

| tautomer A | tautomer B | ΔH (A to B) (kcal/mol) | ΔG (A to B) (kcal/mol) |
| --- | --- | --- | --- |
| CC(=O)OC(CC(F)(F)F)c1cccs1 | C=C(O)OC(CC(F)(F)F)c1cccs1 | 26.3 | 26.9 |
| CC(=O)OC(CC(N)=O)C1CCC1 | CC(=O)OC(C=C(N)O)C1CCC1 | 17.1 | 17.6 |
| CC(=O)OC(CC(N)=O)C1CCC1 | C=C(O)OC(C=C(N)O)C1CCC1 | 50.0 | 51.0 |
| CC(=O)OC(CC(N)=O)C1CCC1 | CC(=O)OC(CC(=N)O)C1CCC1 | 12.6 | 13.3 |
| CC(=O)OC(CC(N)=O)C1CCC1 | C=C(O)OC(CC(=N)O)C1CCC1 | 38.4 | 40.1 |
| CC(=O)OC(CC1CC1)C(F)(F)F | C=C(O)OC(CC1CC1)C(F)(F)F | 28.0 | 28.6 |
| CC(=O)OC(CC1CC1)N(C)C | C=C(O)OC(CC1CC1)N(C)C | 26.5 | 27.2 |
| CC(=O)OC(CC1CC1)[Si](C)(C)C | C=C(O)OC(CC1CC1)[Si](C)(C)C | 27.2 | 27.9 |
| CC(=O)OC(CC1CCC1)B(O)O | C=C(O)OC(CC1CCC1)B(O)O | 26.1 | 25.9 |
| CC(=O)OC(CC1CCC1)C(C)(C)C | C=C(O)OC(CC1CCC1)C(C)(C)C | 28.1 | 28.7 |
| CC(=O)OC(CC1CCC1)C1CC1 | C=C(O)OC(CC1CCC1)C1CC1 | 27.4 | 28.4 |